One bond to hydrogen stretched or pressed: calculated positions (Å) and forces (kcal/mol/Å, ±0.2); atoms in the order of the SMILES, hydrogens last

| molecule | bond | relaxed length (Å) | length (Å) | force on H, away from its neighbour (kcal/mol/Å) | energy above the relaxed shape (kcal/mol) |
| --- | --- | --- | --- | --- | --- |
| COC(=O)/C=C\[C@@H]1C[C@H]1C=O | C8–H19 | 1.079 | 1.188 | -65.0 | 3.9 |

## COC(=O)/C=C\[C@@H]1C[C@H]1C=O

| atom | x (Å) | y (Å) | z (Å) | Fx (kcal/mol/Å) | Fy (kcal/mol/Å) | Fz (kcal/mol/Å) |
| --- | --- | --- | --- | --- | --- | --- |
| C1 | -3.260 | -0.796 | -2.380 | -0.1 | -0.1 | -0.3 |
| O2 | -2.549 | 0.333 | -1.866 | 0.3 | 0.0 | 0.3 |
| C3 | -1.544 | 0.018 | -1.026 | -0.5 | -0.5 | 0.1 |
| O4 | -1.263 | -1.121 | -0.737 | 0.0 | 0.6 | -0.2 |
| C5 | -0.884 | 1.246 | -0.546 | 1.0 | -0.8 | 0.8 |
| C6 | 0.142 | 1.273 | 0.317 | -0.9 | 0.7 | -0.6 |
| C7 | 0.811 | 0.139 | 0.960 | -0.1 | -1.0 | 0.9 |
| C8 | 1.441 | 0.358 | 2.298 | 0.3 | -47.5 | 37.1 |
| C9 | 2.337 | 0.242 | 1.101 | -0.5 | -1.8 | 1.7 |
| C10 | 3.081 | -1.022 | 0.911 | 0.2 | -0.1 | -0.6 |
| O11 | 2.754 | -2.073 | 1.412 | 0.1 | -0.2 | 0.0 |
| H12 | -3.699 | -1.368 | -1.566 | 0.0 | -0.1 | 0.0 |
| H13 | -2.591 | -1.440 | -2.945 | -0.1 | 0.1 | 0.1 |
| H14 | -4.032 | -0.386 | -3.021 | 0.1 | -0.1 | 0.0 |
| H15 | -1.283 | 2.172 | -0.933 | -0.1 | 0.4 | -0.2 |
| H16 | 0.531 | 2.252 | 0.584 | 0.0 | -0.2 | 0.0 |
| H17 | 0.442 | -0.850 | 0.747 | 0.0 | 0.0 | -0.3 |
| H18 | 1.347 | 1.336 | 2.745 | -0.1 | -0.9 | 1.5 |
| H19 | 1.448 | -0.571 | 3.039 | 0.0 | 50.8 | -40.6 |
| H20 | 2.801 | 1.136 | 0.712 | 0.4 | 0.5 | 0.0 |
| H21 | 3.970 | -0.963 | 0.261 | 0.2 | -0.1 | 0.1 |